Enthalpies of homolysis (calculated, isolated molecules, 298.15 K, from a machine-learned potential, ±2 kJ/mol):

**CC#CNC(=O)N[N+](=O)[O-]**

{"bond": "N-N", "radicals_formed": "CC#CNC([NH])=O + O=[N+][O-]", "enthalpy_of_homolysis_kj_per_mol": 202}
{"bond": "C-N", "radicals_formed": "CC#C[NH] + O=[C]N[N+](=O)[O-]", "enthalpy_of_homolysis_kj_per_mol": 333}
{"bond": "C-H", "radicals_formed": "[CH2]C#CNC(=O)N[N+](=O)[O-] + [H] (hydrogen atom)", "enthalpy_of_homolysis_kj_per_mol": 378}
{"bond": "C-N", "radicals_formed": "CC#CN[C]=O + [NH][N+](=O)[O-]", "enthalpy_of_homolysis_kj_per_mol": 390}
{"bond": "N-H", "radicals_formed": "CC#C[N]C(=O)N[N+](=O)[O-] + [H] (hydrogen atom)", "enthalpy_of_homolysis_kj_per_mol": 392}
{"bond": "N-H", "radicals_formed": "CC#CNC(=O)[N][N+](=O)[O-] + [H] (hydrogen atom)", "enthalpy_of_homolysis_kj_per_mol": 440}
{"bond": "C-C", "radicals_formed": "[CH3] (methyl radical) + [C]#CNC(=O)N[N+](=O)[O-]", "enthalpy_of_homolysis_kj_per_mol": 502}
{"bond": "C-N", "radicals_formed": "[C]#CC + [NH]C(=O)N[N+](=O)[O-]", "enthalpy_of_homolysis_kj_per_mol": 528}

**CC#CNC(=O)Nc1ccncc1**

{"bond": "C-N", "radicals_formed": "CC#C[NH] + O=[C]Nc1ccncc1", "enthalpy_of_homolysis_kj_per_mol": 330}
{"bond": "N-H", "radicals_formed": "CC#C[N]C(=O)Nc1ccncc1 + [H] (hydrogen atom)", "enthalpy_of_homolysis_kj_per_mol": 375}
{"bond": "C-H", "radicals_formed": "[CH2]C#CNC(=O)Nc1ccncc1 + [H] (hydrogen atom)", "enthalpy_of_homolysis_kj_per_mol": 376}
{"bond": "C-N", "radicals_formed": "CC#CN[C]=O + [NH]c1ccncc1", "enthalpy_of_homolysis_kj_per_mol": 378}
{"bond": "N-H", "radicals_formed": "CC#CNC(=O)[N]c1ccncc1 + [H] (hydrogen atom)", "enthalpy_of_homolysis_kj_per_mol": 420}
{"bond": "C-H", "radicals_formed": "CC#CNC(=O)Nc1c[c]ncc1 + [H] (hydrogen atom)", "enthalpy_of_homolysis_kj_per_mol": 449}
{"bond": "C-N", "radicals_formed": "CC#CNC([NH])=O + [c]1ccncc1", "enthalpy_of_homolysis_kj_per_mol": 460}
{"bond": "C-C", "radicals_formed": "[CH3] (methyl radical) + [C]#CNC(=O)Nc1ccncc1", "enthalpy_of_homolysis_kj_per_mol": 473}
{"bond": "C-H", "radicals_formed": "CC#CNC(=O)Nc1[c]cncc1 + [H] (hydrogen atom)", "enthalpy_of_homolysis_kj_per_mol": 475}
{"bond": "C-N", "radicals_formed": "[C]#CC + [NH]C(=O)Nc1ccncc1", "enthalpy_of_homolysis_kj_per_mol": 514}

**CC(=O)CNC(=O)NC(C)(C)C**

{"bond": "C-C", "radicals_formed": "C[C]=O (acetyl radical) + [CH2]NC(=O)NC(C)(C)C", "enthalpy_of_homolysis_kj_per_mol": 328}
{"bond": "C-H", "radicals_formed": "CC(=O)[CH]NC(=O)NC(C)(C)C + [H] (hydrogen atom)", "enthalpy_of_homolysis_kj_per_mol": 332}
{"bond": "C-C", "radicals_formed": "C[C](C)NC(=O)NCC(C)=O + [CH3] (methyl radical)", "enthalpy_of_homolysis_kj_per_mol": 355}
{"bond": "C-N", "radicals_formed": "[CH2]C(C)=O + CC(C)(C)NC([NH])=O", "enthalpy_of_homolysis_kj_per_mol": 359}
{"bond": "C-C", "radicals_formed": "[CH3] (methyl radical) + CC(C)(C)NC(=O)NC[C]=O", "enthalpy_of_homolysis_kj_per_mol": 362}
{"bond": "C-N", "radicals_formed": "CC(=O)CNC([NH])=O + C[C](C)C (tert-butyl radical)", "enthalpy_of_homolysis_kj_per_mol": 376}
{"bond": "C-N", "radicals_formed": "CC(=O)C[NH] + CC(C)(C)N[C]=O", "enthalpy_of_homolysis_kj_per_mol": 392}
{"bond": "C-N", "radicals_formed": "CC(=O)CN[C]=O + CC(C)(C)[NH]", "enthalpy_of_homolysis_kj_per_mol": 393}
{"bond": "C-H", "radicals_formed": "[CH2]C(=O)CNC(=O)NC(C)(C)C + [H] (hydrogen atom)", "enthalpy_of_homolysis_kj_per_mol": 403}
{"bond": "N-H", "radicals_formed": "CC(=O)C[N]C(=O)NC(C)(C)C + [H] (hydrogen atom)", "enthalpy_of_homolysis_kj_per_mol": 431}
{"bond": "C-H", "radicals_formed": "[CH2]C(C)(C)NC(=O)NCC(C)=O + [H] (hydrogen atom)", "enthalpy_of_homolysis_kj_per_mol": 431}
{"bond": "N-H", "radicals_formed": "CC(=O)CNC(=O)[N]C(C)(C)C + [H] (hydrogen atom)", "enthalpy_of_homolysis_kj_per_mol": 433}